# Bond strengths of C#CCC1CC1, computed (isolated molecules, 298.15 K, machine-learned potential, ±0.4 kcal/mol)

bond	radicals formed	bond dissociation enthalpy (kcal/mol)
C-H	C#C[CH]C1CC1 + [H]	86.3
C-C	C#C[CH2] + [CH]1CC1	87.5
C-H	C#CC[C]1CC1 + [H]	106.9
C-H	C#CCC1[CH]C1 + [H]	108.9
C-C	[C]#C + [CH2]C1CC1	122.1
C-H	[C]#CCC1CC1 + [H]	133.2